Conformers of C#CCC/N=C(/CP(C)C)OC (computed, gas phase, atoms numbered as in the SMILES, hydrogens last, ±0.1 kcal/mol):

conformer: shape, relative energy (kcal/mol)
1: C2-C3-C4-N5 -64°; C3-C4-N5-C6 108°; N5-C6-C7-P8 98°; C6-C7-P8-C9 -73°; N5-C6-O11-C12 176°, 0.00
2: C2-C3-C4-N5 180°; C3-C4-N5-C6 179°; N5-C6-C7-P8 99°; C6-C7-P8-C9 -71°; N5-C6-O11-C12 174°, 0.04
3: C2-C3-C4-N5 -66°; C3-C4-N5-C6 164°; N5-C6-C7-P8 96°; C6-C7-P8-C9 -173°; N5-C6-O11-C12 177°, 0.12
4: C2-C3-C4-N5 -175°; C3-C4-N5-C6 -85°; N5-C6-C7-P8 97°; C6-C7-P8-C9 -71°; N5-C6-O11-C12 176°, 0.61
5: C2-C3-C4-N5 -60°; C3-C4-N5-C6 -80°; N5-C6-C7-P8 -99°; C6-C7-P8-C9 174°; N5-C6-O11-C12 -171°, 0.66